# Computed reaction enthalpies from bond strengths (isolated molecules, 298.15 K, bond dissociation enthalpies in kJ/mol, ±2 kJ/mol)

COC(=O)CCCSC + Br → COC(=O)CCCBr + CS; broken C-S in COC(=O)CCCSC 311, Br-H in Br 365; formed C-Br in COC(=O)CCCBr 303, S-H in CS 360; ΔH 676 - 663 = 13 kJ/mol

COC(=O)CCC[N+](=O)[O-] + Br → COC(=O)C(Br)CC[N+](=O)[O-] + [H][H]; broken C-H in COC(=O)CCC[N+](=O)[O-] 400, Br-H in Br 365; formed C-Br in COC(=O)C(Br)CC[N+](=O)[O-] 261, H-H in [H][H] 435; ΔH 765 - 696 = 69 kJ/mol

COCCCCC(F)(F)F + Cl → COCCCC(Cl)C(F)(F)F + [H][H]; broken C-H in COCCCCC(F)(F)F 426, Cl-H in Cl 431; formed C-Cl in COCCCC(Cl)C(F)(F)F 346, H-H in [H][H] 435; ΔH 857 - 781 = 76 kJ/mol

COCCCCS + OO → CO + OOCCCCS; broken C-O in COCCCCS 350, O-O in OO 210; formed C-O in CO 384, O-O in OOCCCCS 191; ΔH 560 - 575 = -15 kJ/mol

COCCCC[Si](C)(C)C + S → C[Si](C)(C)CCS + CCOC; broken C-C in COCCCC[Si](C)(C)C 365, S-H in S 380; formed C-S in C[Si](C)(C)CCS 302, C-H in CCOC 429; ΔH 745 - 731 = 14 kJ/mol